Computed isomers (isolated molecules, 298.15 K)

**C12H16N2O (±0.7 kcal/mol)**

isomer	relative enthalpy (kcal/mol)
CC(C)[C@](N)(O)Cc1ccc(C#N)cc1	0.0
C/N=C(/CNC(C)=O)c1ccc(C)cc1	0.7
CC(C)C[C@](N)(O)c1ccc(C#N)cc1	2.0
c1ncc2c(n1)O[C@H]1CCCC[C@H]1CC2	2.1
C=C(CO/C=C\CN)c1ccc(N)cc1	37.4
C=C[C@H](N/C=C\c1ccc(N)cc1)OC	38.8

**C14H28N2O2S2 (±0.3 kcal/mol)**

isomer	relative enthalpy (kcal/mol)
CCNC[C@H]1C[C@H]2[C@@H](C[C@H]1N)[C@H](OC)C[C@@H](S)[C@]2(O)S	0.0
CCNC[C@H]1C[C@H]2[C@@H](C[C@H]1N)[C@H](OC)C[C@H](S)[C@@]2(O)S	2.1
CCNC[C@H]1C[C@H]2[C@H](C[C@H]1N)[C@@H](OC)C[C@H](S)[C@]2(O)S	2.2
CCNC[C@H]1C[C@H]2[C@H](C[C@@H]1N)[C@@H](OC)C[C@H](S)[C@@]2(O)S	3.6